## Tautomers, calculated (gas phase, 298.15 K, ±0.4 kcal/mol)

{"tautomer_a": "C=C(O)ON=CCF", "tautomer_b": "CC(=O)ON=CCF", "delta_h_a_to_b_kcal_per_mol": -22.1, "delta_g_a_to_b_kcal_per_mol": -22.2}